Effects of one substituent (computed, gas phase, 298.15 K, from a machine-learned potential, ±2 kJ/mol)

**Bond dissociation enthalpy**

substituent,molecule,product,bond dissociation enthalpy (kJ/mol)
4-chlorophenyl,O=C(O)CC(=S)OCc1ccc(Cl)cc1,O=C(O)CC(=S)O[CH]c1ccc(Cl)cc1 + [H],363.7
dihydroxyboryl,O=C(O)CC(=S)OCB(O)O,O=C(O)CC(=S)O[CH]B(O)O + [H],404.2
methylsulfinyl,CS(=O)COC(=S)CC(=O)O,CS(=O)[CH]OC(=S)CC(=O)O + [H],414.7
H,COC(=S)CC(=O)O,[CH2]OC(=S)CC(=O)O + [H],417.1
aminomethyl,NCCOC(=S)CC(=O)O,NC[CH]OC(=S)CC(=O)O + [H],420.3
trifluoromethyl,O=C(O)CC(=S)OCC(F)(F)F,O=C(O)CC(=S)O[CH]C(F)(F)F + [H],420.5

**Deprotonation enthalpy**

substituent,molecule,product,deprotonation enthalpy (kJ/mol)
nitro,O=[N+]([O-])c1c[nH]c(O)n1,O=[N+]([O-])c1c[n-]c(O)n1,1360.6
methylsulfonyl,CS(=O)(=O)c1c[nH]c(O)n1,CS(=O)(=O)c1c[n-]c(O)n1,1374.7
cyano,N#Cc1c[nH]c(O)n1,N#Cc1c[n-]c(O)n1,1375.7
trifluoromethyl,Oc1nc(C(F)(F)F)c[nH]1,Oc1nc(C(F)(F)F)c[n-]1,1398.1
carbamoyl,NC(=O)c1c[nH]c(O)n1,NC(=O)c1c[n-]c(O)n1,1405.1
bromo,Oc1nc(Br)c[nH]1,Oc1nc(Br)c[n-]1,1413.8
chloro,Oc1nc(Cl)c[nH]1,Oc1nc(Cl)c[n-]1,1418.2
acetoxy,CC(=O)Oc1c[nH]c(O)n1,CC(=O)Oc1c[n-]c(O)n1,1418.8
phenyl,Oc1nc(-c2ccccc2)c[nH]1,Oc1nc(-c2ccccc2)c[n-]1,1422.9
mercapto,Oc1nc(S)c[nH]1,Oc1nc(S)c[n-]1,1423.3
methylthio,CSc1c[nH]c(O)n1,CSc1c[n-]c(O)n1,1426.5
hydroxymethyl,OCc1c[nH]c(O)n1,OCc1c[n-]c(O)n1,1431.0
fluoro,Oc1nc(F)c[nH]1,Oc1nc(F)c[n-]1,1431.2
benzyl,Oc1nc(Cc2ccccc2)c[nH]1,Oc1nc(Cc2ccccc2)c[n-]1,1445.8
tert-butyl,CC(C)(C)c1c[nH]c(O)n1,CC(C)(C)c1c[n-]c(O)n1,1452.2
methoxy,COc1c[nH]c(O)n1,COc1c[n-]c(O)n1,1452.6
H,Oc1ncc[nH]1,Oc1ncc[n-]1,1457.0
dimethylamino,CN(C)c1c[nH]c(O)n1,CN(C)c1c[n-]c(O)n1,1457.4
ethyl,CCc1c[nH]c(O)n1,CCc1c[n-]c(O)n1,1457.5
amino,Nc1c[nH]c(O)n1,Nc1c[n-]c(O)n1,1460.2